Conformers (calculated, gas phase, atoms numbered as in the SMILES, hydrogens last, from a machine-learned potential, ±0.4 kJ/mol)

C(=N\[C@@H]1CCCCNC1)/[C@H]1CCC[C@@H]2OCC[C@@H]3CCN[C@]32CC1

conformer	shape	energy above the lowest (kJ/mol)
1	C1-N2-C3-C4 -124°; N2-C1-C10-C11 115°; C13 on C14 equatorial; C19 on C18 equatorial; N21 on C22 equatorial; C23 on C22 axial	0.00
2	C1-N2-C3-C4 -127°; N2-C1-C10-C11 -4°; C13 on C14 equatorial; C19 on C18 equatorial; N21 on C22 equatorial; C23 on C22 axial	0.06
3	C1-N2-C3-C4 -128°; N2-C1-C10-C11 109°; C13 on C14 equatorial; C19 on C18 equatorial; N21 on C22 equatorial; C23 on C22 axial	0.16
4	C1-N2-C3-C4 5°; N2-C1-C10-C11 116°; C13 on C14 equatorial; C19 on C18 equatorial; N21 on C22 equatorial; C23 on C22 axial	9.85
5	C1-N2-C3-C4 148°; N2-C1-C10-C11 114°; C13 on C14 equatorial; C19 on C18 equatorial; N21 on C22 equatorial; C23 on C22 axial	15.43

C(=N/[C@@H]1CCCCS1)/c1ccccc1

conformer	shape	energy above the lowest (kJ/mol)
1	C1-N2-C3-C4 -135°; N2-C1-C9-C10 136°; N2 on C3 axial	0.00
2	C1-N2-C3-C4 -114°; N2-C1-C9-C10 -136°; N2 on C3 axial	4.56
3	C1-N2-C3-C4 -113°; N2-C1-C9-C10 47°; N2 on C3 equatorial	8.83

C(=N/[C@@H]1CCCNC1)/c1n[nH]c2c1CCN2

conformer	shape	energy above the lowest (kJ/mol)
1	C1-N2-C3-C4 -152°; N2-C1-C9-N10 -14°; N2 on C3 equatorial	0.00
2	C1-N2-C3-C4 -93°; N2-C1-C9-N10 -168°; N2 on C3 axial	9.40
3	C1-N2-C3-C4 -152°; N2-C1-C9-N10 -10°	23.59
4	C1-N2-C3-C4 66°; N2-C1-C9-N10 -4°; N2 on C3 equatorial	24.54
5	C1-N2-C3-C4 52°; N2-C1-C9-N10 35°; N2 on C3 equatorial	24.96